Bond strengths (calculated, gas phase, 298.15 K, some bonds left out, from a machine-learned potential, ±3 kJ/mol)

CCOc1cccc(C(=O)Nc2cccc(C(C)=O)c2)n1:

bond	radicals formed	bond dissociation enthalpy (kJ/mol)
C-O	ethyl radical, [CH2]C + CC(=O)c1cccc(NC(=O)c2cccc([O])n2)c1	317.4
C-C	CCOc1cccc(C(=O)Nc2cccc([C]=O)c2)n1 + methyl radical, [CH3]	357.2
C-C	methyl radical, [CH3] + [CH2]Oc1cccc(C(=O)Nc2cccc(C(C)=O)c2)n1	377.7
C-N	CCOc1cccc([C]=O)n1 + CC(=O)c1cccc([NH])c1	381.6
C-H	[CH2]C(=O)c1cccc(NC(=O)c2cccc(OCC)n2)c1 + hydrogen atom, [H]	404.6
C-H	C[CH]Oc1cccc(C(=O)Nc2cccc(C(C)=O)c2)n1 + hydrogen atom, [H]	408.2
C-C	CCOc1cccc(C(=O)Nc2c[c]ccc2)n1 + acetyl radical, C[C]=O	412.1
C-C	CCOc1ccc[c]n1 + CC(=O)c1cccc(N[C]=O)c1	427.1
C-H	[CH2]COc1cccc(C(=O)Nc2cccc(C(C)=O)c2)n1 + hydrogen atom, [H]	430.7
C-O	CC[O] + CC(=O)c1cccc(NC(=O)c2ccc[c]n2)c1	441.4
N-H	CCOc1cccc(C(=O)[N]c2cccc(C(C)=O)c2)n1 + hydrogen atom, [H]	446.8
C-H	CCOc1cccc(C(=O)Nc2[c]c(C(C)=O)ccc2)n1 + hydrogen atom, [H]	471.0
C-H	CCOc1c[c]cc(C(=O)Nc2cccc(C(C)=O)c2)n1 + hydrogen atom, [H]	471.0
C-H	CCOc1cccc(C(=O)Nc2cc[c]c(C(C)=O)c2)n1 + hydrogen atom, [H]	471.2
C-H	CCOc1cccc(C(=O)Nc2c[c]cc(C(C)=O)c2)n1 + hydrogen atom, [H]	471.8
C-H	CCOc1cccc(C(=O)Nc2[c]ccc(C(C)=O)c2)n1 + hydrogen atom, [H]	474.9
C-H	CCOc1[c]ccc(C(=O)Nc2cccc(C(C)=O)c2)n1 + hydrogen atom, [H]	482.1
C-H	CCOc1cc[c]c(C(=O)Nc2cccc(C(C)=O)c2)n1 + hydrogen atom, [H]	489.4

CCOc1cccc(CSC2CCC2)n1:

bond	radicals formed	bond dissociation enthalpy (kJ/mol)
C-S	[CH2]c1cccc(OCC)n1 + [S]C1CCC1	262.8
C-O	ethyl radical, [CH2]C + [O]c1cccc(CSC2CCC2)n1	308.9
C-S	CCOc1cccc(C[S])n1 + [CH]1CCC1	322.8
C-H	CCOc1cccc([CH]SC2CCC2)n1 + hydrogen atom, [H]	351.7
C-C	methyl radical, [CH3] + [CH2]Oc1cccc(CSC2CCC2)n1	374.0
C-C	CCOc1ccc[c]n1 + [CH2]SC1CCC1	391.4
C-H	CCOc1cccc(CS[C]2CCC2)n1 + hydrogen atom, [H]	395.0
C-H	C[CH]Oc1cccc(CSC2CCC2)n1 + hydrogen atom, [H]	406.3
C-H	CCOc1cccc(CSC2[CH]CC2)n1 + hydrogen atom, [H]	417.4
C-H	CCOc1cccc(CSC2C[CH]C2)n1 + hydrogen atom, [H]	420.3
C-H	[CH2]COc1cccc(CSC2CCC2)n1 + hydrogen atom, [H]	430.3
C-O	CC[O] + [c]1cccc(CSC2CCC2)n1	437.6
C-H	CCOc1c[c]cc(CSC2CCC2)n1 + hydrogen atom, [H]	469.7
C-H	CCOc1cc[c]c(CSC2CCC2)n1 + hydrogen atom, [H]	480.2
C-H	CCOc1[c]ccc(CSC2CCC2)n1 + hydrogen atom, [H]	481.0